**Acidities, calculated (gas phase, 298.15 K, from a machine-learned potential, ±0.5 kcal/mol)**

COCC(C=O)Cc1ccccc1:

ion formed: atom, deprotonation enthalpy (kcal/mol)
- COC[C-](C=O)Cc1ccccc1: C, 353.5

C#CC(C)CCOC:

- [C-]#CC(C)CCOC: C, 378.2

CC(C)(CNN)N1CCc2nn(CN)cc21:

- CC(C)(C[N-]N)N1CCc2nn(CN)cc21: N, 382.6
- CC(C)(CN[NH-])N1CCc2nn(CN)cc21: N, 384.3

NC(=O)c1ccnc(O)c1:

- NC(=O)c1ccnc([O-])c1: O, 341.2
- [NH-]C(=O)c1ccnc(O)c1: N, 347.9

CS(=O)(=O)c1c[nH]c(C(=O)O)n1:

- CS(=O)(=O)c1c[n-]c(C(=O)O)n1: N, 318.2
- CS(=O)(=O)c1c[nH]c(C(=O)[O-])n1: O, 325.3
- [CH2-]S(=O)(=O)c1c[nH]c(C(=O)O)n1: C, 357.3